Calculated geometry (gas phase, Å, at the energy minimum):

22
C6H11F2NO2
O -2.120 1.039 -2.042
O -2.842 -0.290 -0.404
C 1.851 1.212 -0.671
H -2.364 -0.659 0.372
H 2.541 1.559 -1.438
H 0.201 1.466 -1.958
H -0.095 -1.098 2.675
H -0.230 -2.638 0.842
F 2.491 0.229 0.030
H 0.746 -0.188 -1.803
H -0.374 0.623 2.406
H -0.672 1.441 0.358
H -0.549 -2.048 -0.789
H 1.048 -1.796 -0.049
C 0.548 0.724 -1.240
N -0.538 -0.585 0.711
C -0.589 0.528 -0.235
C -0.029 -1.827 0.144
F 1.645 2.238 0.199
C -1.920 0.453 -1.013
C 0.086 -0.271 1.991
H 1.164 -0.112 1.915

Structure: CN(C)[C@@H](CC(F)F)C(=O)O

26
C10H15N
C 0.815 0.954 -0.681
H -0.629 -2.877 -0.362
H 2.473 -0.833 0.455
H 1.956 -2.176 -0.599
N -0.925 1.028 1.060
H 2.494 0.143 -1.848
H -1.277 2.604 -0.253
C -0.683 -1.800 -0.543
C 1.553 -0.165 -1.397
H 0.775 -0.599 -3.471
H -0.082 1.106 3.012
H -1.853 1.132 2.916
H -1.704 -1.495 -0.297
H -1.947 2.807 1.372
C 0.320 -1.080 0.376
C 0.620 -0.787 -2.416
C -0.412 -1.531 -2.003
H 0.276 -1.493 1.382
H -1.098 -1.960 -2.723
H -0.985 -0.370 2.620
H -0.205 3.025 1.097
C 0.078 0.421 0.314
C -1.091 2.443 0.807
C 1.714 -1.172 -0.250
C -0.953 0.706 2.476
H 0.769 1.970 -1.043

Structure: CN(C)C1=C[C@@H]2C=CC[C@H]1C2

22
C12H8S2
C 0.292 -0.506 -1.771
C -2.018 1.112 0.629
C 1.829 -0.742 0.564
H -0.501 0.238 4.119
H 3.243 -1.714 -0.690
C -0.219 -0.009 -0.550
H -3.467 0.986 -3.658
H -1.733 1.365 2.733
S 0.667 0.157 3.472
C 2.276 -1.233 -0.645
C -1.302 0.977 1.822
H 1.902 -1.507 -2.745
C 1.514 -1.117 -1.815
H -2.982 1.599 0.629
C -2.252 0.753 -1.756
C -0.071 0.356 1.870
H 4.044 -0.828 1.169
C -1.502 0.621 -0.547
C 0.533 -0.133 0.663
S 2.951 -0.856 1.940
H -0.306 -0.394 -2.662
C -2.897 0.874 -2.769

Structure: C#Cc1ccc(S)c2c(S)cccc12